# Reaction enthalpies from bond strengths, computed (gas phase, 298.15 K, bond dissociation enthalpies in kcal/mol, from a machine-learned potential, ±0.5 kcal/mol)

CC(=O)CC(=O)CC(=O)Br + chloromethane (CCl) → acetylacetone (CC(=O)CC(C)=O) + O=C(Br)CCl
Broken: C-C in CC(=O)CC(=O)CC(=O)Br 78.3, C-Cl in chloromethane (CCl) 83.6
Formed: C-C in acetylacetone (CC(=O)CC(C)=O) 85.5, C-Cl in O=C(Br)CCl 75.5
ΔH = 161.9 - 161.0 = 0.9 kcal/mol